## Bonds broken and formed (computed, isolated molecules, 298.15 K, bond dissociation enthalpies in kJ/mol, ±2 kJ/mol)

CCc1cc(OC)n[nH]1 + bromine, BrBr -> COc1cc(CCBr)[nH]n1 + hydrogen bromide, Br
Broken: C-H in CCc1cc(OC)n[nH]1 423.9, Br-Br in bromine, BrBr 192.5
Formed: C-Br in COc1cc(CCBr)[nH]n1 298.2, H-Br in hydrogen bromide, Br 364.7
ΔH = 616.4 - 662.9 = -46.5 kJ/mol

CCc1cc(S(C)(=O)=O)[nH]n1 + chloromethane, CCl -> dimethyl sulfone, CS(C)(=O)=O + CCc1cc(Cl)[nH]n1
Broken: S-C in CCc1cc(S(C)(=O)=O)[nH]n1 365.0, C-Cl in chloromethane, CCl 349.7
Formed: S-C in dimethyl sulfone, CS(C)(=O)=O 302.3, C-Cl in CCc1cc(Cl)[nH]n1 420.3
ΔH = 714.7 - 722.6 = -7.9 kJ/mol

CN(C)c1cc(-c2ccccc2)n[nH]1 + hydrogen chloride, Cl -> CN(C)c1cc(-c2ccc(Cl)cc2)n[nH]1 + hydrogen, [H][H]
Broken: C-H in CN(C)c1cc(-c2ccccc2)n[nH]1 471.7, Cl-H in hydrogen chloride, Cl 431.1
Formed: C-Cl in CN(C)c1cc(-c2ccc(Cl)cc2)n[nH]1 407.6, H-H in hydrogen, [H][H] 435.4
ΔH = 902.8 - 843.0 = 59.8 kJ/mol

CN(C)c1cc(C#N)[nH]n1 + water, O -> N#CO + CN(C)c1cc[nH]n1
Broken: C-C in CN(C)c1cc(C#N)[nH]n1 578.4, O-H in water, O 496.4
Formed: C-O in N#CO 491.9, C-H in CN(C)c1cc[nH]n1 497.4
ΔH = 1074.8 - 989.3 = 85.5 kJ/mol

CN(C)c1cc(C=O)[nH]n1 + water, O -> O=Cc1cc(O)n[nH]1 + dimethylamine, CNC
Broken: C-N in CN(C)c1cc(C=O)[nH]n1 429.0, O-H in water, O 496.4
Formed: C-O in O=Cc1cc(O)n[nH]1 493.4, N-H in dimethylamine, CNC 392.6
ΔH = 925.4 - 886.0 = 39.4 kJ/mol